Effects of one substituent, computed (isolated molecules, 298.15 K, ±0.02 eV)

Bond dissociation enthalpy:

substituent      molecule               product                         bond dissociation enthalpy (eV)
diazomethyl      [N-]=[N+]=CCCc1ccccc1  [N-]=[N+]=C[CH]Cc1ccccc1 + [H]  3.217
ethynyl          C#CCCc1ccccc1          C#C[CH]Cc1ccccc1 + [H]          3.878
formyl           O=CCCc1ccccc1          O=C[CH]Cc1ccccc1 + [H]          3.925
dimethylamino    CN(C)CCc1ccccc1        CN(C)[CH]Cc1ccccc1 + [H]        4.002
mercapto         SCCc1ccccc1            S[CH]Cc1ccccc1 + [H]            4.075
methoxycarbonyl  COC(=O)CCc1ccccc1      COC(=O)[CH]Cc1ccccc1 + [H]      4.088
carbamoyl        NC(=O)CCc1ccccc1       NC(=O)[CH]Cc1ccccc1 + [H]       4.103
hydroxy          OCCc1ccccc1            O[CH]Cc1ccccc1 + [H]            4.135
silyl            [SiH3]CCc1ccccc1       [SiH3][CH]Cc1ccccc1 + [H]       4.220
trimethylsilyl   C[Si](C)(C)CCc1ccccc1  C[Si](C)(C)[CH]Cc1ccccc1 + [H]  4.226
methylsulfinyl   CS(=O)CCc1ccccc1       CS(=O)[CH]Cc1ccccc1 + [H]       4.254
chloromethyl     ClCCCc1ccccc1          ClC[CH]Cc1ccccc1 + [H]          4.274
2-oxopropyl      CC(=O)CCCc1ccccc1      CC(=O)C[CH]Cc1ccccc1 + [H]      4.301
allyl            C=CCCCc1ccccc1         C=CC[CH]Cc1ccccc1 + [H]         4.314
phosphonooxy     O=P(O)(O)OCCc1ccccc1   O=P(O)(O)O[CH]Cc1ccccc1 + [H]   4.318
phosphono        O=P(O)(O)CCc1ccccc1    O=P(O)(O)[CH]Cc1ccccc1 + [H]    4.341
methylsulfonyl   CS(=O)(=O)CCc1ccccc1   CS(=O)(=O)[CH]Cc1ccccc1 + [H]   4.353
cyanomethyl      N#CCCCc1ccccc1         N#CC[CH]Cc1ccccc1 + [H]         4.371
H                CCc1ccccc1             [CH2]Cc1ccccc1 + [H]            4.413
trifluoromethyl  FC(F)(F)CCc1ccccc1     FC(F)(F)[CH]Cc1ccccc1 + [H]     4.445

Imine formation with methylamine with CN:

substituent      molecule                            product                                  reaction enthalpy (eV)
H                O=CCC(=O)O                          CN=CCC(=O)O + O                          -0.280
trifluoromethyl  O=C(O)CC(=O)C(F)(F)F                CN=C(CC(=O)O)C(F)(F)F + O                -0.278
difluoromethyl   O=C(O)CC(=O)C(F)F                   CN=C(CC(=O)O)C(F)F + O                   -0.262
methoxycarbonyl  COC(=O)C(=O)CC(=O)O                 CN=C(CC(=O)O)C(=O)OC + O                 -0.218
methyl           CC(=O)CC(=O)O                       CN=C(C)CC(=O)O + O                       -0.149
oxiranyl         O=C(O)CC(=O)C1CO1                   CN=C(CC(=O)O)C1CO1 + O                   -0.139
4-nitrophenyl    O=C(O)CC(=O)c1ccc([N+](=O)[O-])cc1  CN=C(CC(=O)O)c1ccc([N+](=O)[O-])cc1 + O  -0.102
ethyl            CCC(=O)CC(=O)O                      CCC(CC(=O)O)=NC + O                      -0.100
propargyl        C#CCC(=O)CC(=O)O                    C#CCC(CC(=O)O)=NC + O                    -0.094
fluoromethyl     O=C(O)CC(=O)CF                      CN=C(CF)CC(=O)O + O                      -0.082
4-fluorophenyl   O=C(O)CC(=O)c1ccc(F)cc1             CN=C(CC(=O)O)c1ccc(F)cc1 + O             -0.064
aminomethyl      NCC(=O)CC(=O)O                      CN=C(CN)CC(=O)O + O                      -0.058
isopropenyl      C=C(C)C(=O)CC(=O)O                  C=C(C)C(CC(=O)O)=NC + O                  -0.056
2-thienyl        O=C(O)CC(=O)c1cccs1                 CN=C(CC(=O)O)c1cccs1 + O                 -0.039
cyclobutyl       O=C(O)CC(=O)C1CCC1                  CN=C(CC(=O)O)C1CCC1 + O                  -0.015
4-aminophenyl    Nc1ccc(C(=O)CC(=O)O)cc1             CN=C(CC(=O)O)c1ccc(N)cc1 + O             -0.007
tert-butyl       CC(C)(C)C(=O)CC(=O)O                CN=C(CC(=O)O)C(C)(C)C + O                0.007

Proton affinity:

substituent      molecule                       product                            proton affinity (eV)
nitro            O=[N+]([O-])c1cnccc1-c1ccccc1  O=[N+]([O-])c1c[nH+]ccc1-c1ccccc1  9.358
trifluoromethyl  FC(F)(F)c1cnccc1-c1ccccc1      FC(F)(F)c1c[nH+]ccc1-c1ccccc1      9.552
formyl           O=Cc1cnccc1-c1ccccc1           O=Cc1c[nH+]ccc1-c1ccccc1           9.621
fluoro           Fc1cnccc1-c1ccccc1             Fc1c[nH+]ccc1-c1ccccc1             9.657
chloro           Clc1cnccc1-c1ccccc1            Clc1c[nH+]ccc1-c1ccccc1            9.661
carboxy          O=C(O)c1cnccc1-c1ccccc1        O=C(O)c1c[nH+]ccc1-c1ccccc1        9.708
methoxycarbonyl  COC(=O)c1cnccc1-c1ccccc1       COC(=O)c1c[nH+]ccc1-c1ccccc1       9.796
acetoxy          CC(=O)Oc1cnccc1-c1ccccc1       CC(=O)Oc1c[nH+]ccc1-c1ccccc1       9.858
methylthio       CSc1cnccc1-c1ccccc1            CSc1c[nH+]ccc1-c1ccccc1            9.884
H                c1ccc(-c2ccncc2)cc1            c1ccc(-c2cc[nH+]cc2)cc1            9.909
hydroxy          Oc1cnccc1-c1ccccc1             Oc1c[nH+]ccc1-c1ccccc1             9.923
vinyl            C=Cc1cnccc1-c1ccccc1           C=Cc1c[nH+]ccc1-c1ccccc1           9.954
methoxy          COc1cnccc1-c1ccccc1            COc1c[nH+]ccc1-c1ccccc1            9.987
ethyl            CCc1cnccc1-c1ccccc1            CCc1c[nH+]ccc1-c1ccccc1            10.000
phenyl           c1ccc(-c2ccncc2-c2ccccc2)cc1   c1ccc(-c2cc[nH+]cc2-c2ccccc2)cc1   10.006
methyl           Cc1cnccc1-c1ccccc1             Cc1c[nH+]ccc1-c1ccccc1             10.013
cyclopropyl      c1ccc(-c2ccncc2C2CC2)cc1       c1ccc(-c2cc[nH+]cc2C2CC2)cc1       10.027
tert-butyl       CC(C)(C)c1cnccc1-c1ccccc1      CC(C)(C)c1c[nH+]ccc1-c1ccccc1      10.044
aminomethyl      NCc1cnccc1-c1ccccc1            NCc1c[nH+]ccc1-c1ccccc1            10.093
acetamido        CC(=O)Nc1cnccc1-c1ccccc1       CC(=O)Nc1c[nH+]ccc1-c1ccccc1       10.126